## Bond dissociation enthalpy by substituent, calculated (gas phase, 298.15 K, ±0.02 eV)

| substituent | molecule | product | bond dissociation enthalpy (eV) |
| --- | --- | --- | --- |
| chloro | O=C(NCCl)NCBr | O=[C]NCBr + [NH]CCl | 4.156 |
| ethynyl | C#CCNC(=O)NCBr | C#CC[NH] + O=[C]NCBr | 4.179 |
| tert-butyl | CC(C)(C)CNC(=O)NCBr | CC(C)(C)C[NH] + O=[C]NCBr | 4.205 |
| ethyl | CCCNC(=O)NCBr | CCC[NH] + O=[C]NCBr | 4.207 |
| cyclopropyl | O=C(NCBr)NCC1CC1 | O=[C]NCBr + [NH]CC1CC1 | 4.209 |
| methoxycarbonyl | COC(=O)CNC(=O)NCBr | COC(=O)C[NH] + O=[C]NCBr | 4.212 |
| methylthio | CSCNC(=O)NCBr | CSC[NH] + O=[C]NCBr | 4.216 |
| dimethylamino | CN(C)CNC(=O)NCBr | CN(C)C[NH] + O=[C]NCBr | 4.311 |